**Reaction enthalpies from bond strengths, calculated (isolated molecules, 298.15 K, bond dissociation enthalpies in kcal/mol, from a machine-learned potential, ±0.6 kcal/mol)**

CCc1cc(NC(C)=O)cc(C2CC2)c1 + ammonia, N → CC(=O)NN + CCc1cccc(C2CC2)c1: ΔH 27.8 kcal/mol
  broken: N-C in CCc1cc(NC(C)=O)cc(C2CC2)c1 109.6, N-H in ammonia, N 107.2
  formed: N-N in CC(=O)NN 76.7, C-H in CCc1cccc(C2CC2)c1 112.3

CCc1cc(S(C)(=O)=O)cc(S(C)(=O)=O)c1 + hydrogen chloride, Cl → chloroethane, CCCl + CS(=O)(=O)c1cccc(S(C)(=O)=O)c1: ΔH 8.7 kcal/mol
  broken: C-C in CCc1cc(S(C)(=O)=O)cc(S(C)(=O)=O)c1 104.1, Cl-H in hydrogen chloride, Cl 103.0
  formed: C-Cl in chloroethane, CCCl 84.7, C-H in CS(=O)(=O)c1cccc(S(C)(=O)=O)c1 113.7